**Calculated geometry and vibrations of O=C1OC[C@H](Cc2ccccc2)[C@@H]1Cl, C11H11ClO2 (isolated molecules, Å, at the energy minimum)**

25
O=C1OC[C@H](Cc2ccccc2)[C@@H]1Cl
H -1.567 0.888 -0.155
H -1.340 -3.619 -1.260
H 2.834 -2.743 -0.884
H 0.366 1.286 -1.529
C 1.802 -2.510 -0.661
H 1.018 -4.158 -1.791
C -1.134 2.494 1.178
H -0.403 2.772 1.938
C -0.166 0.112 1.271
C 0.228 1.859 -0.621
C 0.783 -3.306 -1.170
O -1.192 3.536 0.188
Cl 1.856 2.208 0.040
C 0.176 -1.098 0.442
O -0.334 3.896 -1.853
C 1.499 -1.412 0.139
H 2.295 -0.792 0.530
H -0.928 -0.149 2.008
H -2.119 2.410 1.626
C -0.432 3.209 -0.884
H -1.873 -1.679 0.162
C -0.541 -3.001 -0.873
H 0.713 0.454 1.817
C -0.840 -1.906 -0.072
C -0.703 1.249 0.413

Harmonic vibrations (cm^-1): 26, 51, 61, 105, 170, 199, 200, 234, 284, 358, 411, 430, 495, 523, 575, 624, 629, 678, 691, 712, 768, 795, 826, 860, 877, 892, 934, 940, 989, 1007, 1019, 1048, 1050, 1065, 1083, 1108, 1148, 1173, 1181, 1200, 1206, 1231, 1237, 1248, 1281, 1304, 1332, 1359, 1369, 1386, 1415, 1487, 1494, 1524, 1534, 1633, 1654, 1860, 3026, 3043, 3065, 3103, 3141, 3165, 3165, 3181, 3190, 3199, 3210
Zero-point energy: 523.1 kJ/mol
Entropy at 298.15 K (vibrations below 60 cm^-1 counted as 60): 459.1 J/(mol K)
Rotational constants (GHz): 1.216, 0.360, 0.334